# Calculated vibrations of CN(C)CNCN, C4H13N3 (isolated molecules, harmonic)

Frequencies (harmonic, cm-1): 88, 112, 137, 249, 257, 288, 333, 387, 406, 438, 463, 586, 666, 846, 871, 900, 979, 1026, 1066, 1081, 1108, 1122, 1173, 1192, 1218, 1291, 1294, 1359, 1390, 1413, 1420, 1439, 1471, 1486, 1493, 1498, 1504, 1509, 1513, 1519, 1671, 2939, 2940, 2946, 3055, 3067, 3078, 3080, 3106, 3123, 3126, 3494, 3557, 3584
Zero-point energy: 487 kJ/mol
Entropy at 298.15 K (vibrations below 60 cm^-1 counted as 60): 373.4 J/(mol K)
Rotational constants (GHz): 4.099, 1.651, 1.528